Dissociation curves (computed, isolated molecules, molecules kept rigid in the shapes that they have in contact, zero with the same shapes far apart, from a machine-learned potential, ±0.1 kcal/mol)

COC/N=C/Cl and pyrrole, c1cc[nH]c1, Cl···N:

| distance (Å) | interaction energy (kcal/mol) |
| --- | --- |
| 3.02 | -3.0 |
| 3.22 | -5.1 |
| 3.42 | -5.6 |
| 3.62 | -5.3 |
| 3.82 | -4.7 |
| 4.12 | -3.7 |
| 4.42 | -2.9 |
| 4.92 | -1.8 |
| 5.42 | -1.2 |
| 6.42 | -0.5 |
| 7.42 | -0.3 |
| 9.42 | -0.1 |

fluoromethane, CF and carbon disulfide, S=C=S, F···S:

| distance (Å) | interaction energy (kcal/mol) |
| --- | --- |
| 2.72 | -0.4 |
| 2.92 | -1.3 |
| 3.12 | -1.5 |
| 3.32 | -1.4 |
| 3.52 | -1.2 |
| 3.82 | -0.9 |
| 4.12 | -0.6 |
| 4.62 | -0.4 |
| 5.12 | -0.2 |
| 6.12 | -0.1 |
| 7.12 | 0.0 |
| 9.12 | 0.0 |

C=CC[SiH2]C[SiH3] and thiophene, c1ccsc1, Si···S:

| distance (Å) | interaction energy (kcal/mol) |
| --- | --- |
| 3.77 | -2.7 |
| 3.97 | -4.5 |
| 4.17 | -4.9 |
| 4.37 | -4.7 |
| 4.57 | -4.1 |
| 4.87 | -3.2 |
| 5.17 | -2.4 |
| 5.67 | -1.4 |
| 6.17 | -0.9 |
| 7.17 | -0.4 |
| 8.17 | -0.2 |
| 10.17 | 0.0 |

C=C/C=N/SC and pyridine, c1ccncc1, S···C:

| distance (Å) | interaction energy (kcal/mol) |
| --- | --- |
| 3.23 | -2.2 |
| 3.43 | -3.8 |
| 3.63 | -4.2 |
| 3.83 | -4.0 |
| 4.03 | -3.5 |
| 4.33 | -2.8 |
| 4.63 | -2.1 |
| 5.13 | -1.3 |
| 5.63 | -0.8 |
| 6.63 | -0.4 |
| 7.63 | -0.2 |
| 9.63 | -0.1 |